# Computed heats of reaction (gas phase, 298.15 K, ±0.5 kcal/mol)

{"reaction": "CN=NCCl + water, O → CN=NCO + hydrogen chloride, Cl", "type": "exchange of chlorine for hydroxyl", "heat_of_reaction_kcal_per_mol": -0.7}
{"reaction": "CN=NCF + chlorine, ClCl → FCN=NCCl + hydrogen chloride, Cl", "type": "chlorination of a saturated carbon", "heat_of_reaction_kcal_per_mol": -25.7}
{"reaction": "CN=NCNC(C)=O + methane, C → ethane, CC + CN=NCNC=O", "type": "exchange of groups with methane", "heat_of_reaction_kcal_per_mol": 10.5}
{"reaction": "CN=NCOC + chlorine, ClCl → COCN=NCCl + hydrogen chloride, Cl", "type": "chlorination of a saturated carbon", "heat_of_reaction_kcal_per_mol": -26.2}
{"reaction": "CN=NCOc1ccccc1 + chlorine, ClCl → CN=NCOc1ccc(Cl)cc1 + hydrogen chloride, Cl", "type": "chlorination of the aromatic ring", "heat_of_reaction_kcal_per_mol": -28.8}
{"reaction": "CN=NCS(C)=O + chlorine, ClCl → CS(=O)CN=NCCl + hydrogen chloride, Cl", "type": "chlorination of a saturated carbon", "heat_of_reaction_kcal_per_mol": -25.5}